Bond dissociation enthalpy by substituent (computed, isolated molecules, 298.15 K, ±0.5 kcal/mol):

substituent,molecule,product,bond dissociation enthalpy (kcal/mol)
4-fluorophenyl,O=C[SiH2]Cc1ccc(F)cc1,O=C[SiH2] + [CH2]c1ccc(F)cc1,74.3
cyclopropyl,O=C[SiH2]CC1CC1,O=C[SiH2] + [CH2]C1CC1,82.1
nitro,O=C[SiH2]C[N+](=O)[O-],O=C[SiH2] + [CH2][N+](=O)[O-],83.7
carboxymethyl,O=C[SiH2]CCC(=O)O,O=C[SiH2] + [CH2]CC(=O)O,86.1
methoxymethyl,COCC[SiH2]C=O,[CH2]COC + O=C[SiH2],86.8
H,C[SiH2]C=O,[CH3] + O=C[SiH2],87.7